Calculated conformers (isolated molecules, atoms numbered as in the SMILES, hydrogens last, ±0.1 kcal/mol)

C=C(CO/C=C\Oc1ccccc1)c1ccco1

conformer	shape	energy above the lowest (kcal/mol)
1	C1-C2-C3-O4 -125°; C2-C3-O4-C5 63°; C3-O4-C5-C6 -131°; C5-C6-O7-C8 124°; C6-O7-C8-C9 164°	0.00
2	C1-C2-C3-O4 -19°; C2-C3-O4-C5 -70°; C3-O4-C5-C6 -1°; C5-C6-O7-C8 128°; C6-O7-C8-C9 168°	0.05
3	C1-C2-C3-O4 -20°; C2-C3-O4-C5 -78°; C3-O4-C5-C6 6°; C5-C6-O7-C8 -137°; C6-O7-C8-C9 15°	1.64
4	C1-C2-C3-O4 3°; C2-C3-O4-C5 168°; C3-O4-C5-C6 18°; C5-C6-O7-C8 -122°; C6-O7-C8-C9 12°	1.96

C=C(CO/C=C/P(C)C)C(C)(C)C

conformer	shape	energy above the lowest (kcal/mol)
1	C1-C2-C3-O4 -124°; C2-C3-O4-C5 -176°; C3-O4-C5-C6 -1°; C5-C6-P7-C8 -130°; C1-C2-C10-C11 -142°	0.00
2	C1-C2-C3-O4 -13°; C2-C3-O4-C5 179°; C3-O4-C5-C6 0°; C5-C6-P7-C8 -131°; C1-C2-C10-C11 -132°	0.08
3	C1-C2-C3-O4 -96°; C2-C3-O4-C5 -177°; C3-O4-C5-C6 -2°; C5-C6-P7-C8 128°; C1-C2-C10-C11 10°	0.20
4	C1-C2-C3-O4 4°; C2-C3-O4-C5 179°; C3-O4-C5-C6 0°; C5-C6-P7-C8 -132°; C1-C2-C10-C11 -116°	0.21
5	C1-C2-C3-O4 12°; C2-C3-O4-C5 76°; C3-O4-C5-C6 -177°; C5-C6-P7-C8 -131°; C1-C2-C10-C11 132°	1.11

C=C(CO/C=C/P(C)C)[C@H]1CO1

conformer	shape	energy above the lowest (kcal/mol)
1	C1-C2-C3-O4 143°; C2-C3-O4-C5 -72°; C3-O4-C5-C6 0°; C5-C6-P7-C8 -127°; C1-C2-C10-C11 -70°	0.00
2	C1-C2-C3-O4 -123°; C2-C3-O4-C5 -178°; C3-O4-C5-C6 -1°; C5-C6-P7-C8 -130°; C1-C2-C10-C11 -72°	0.44
3	C1-C2-C3-O4 128°; C2-C3-O4-C5 -67°; C3-O4-C5-C6 168°; C5-C6-P7-C8 130°; C1-C2-C10-C11 -71°	1.10
4	C1-C2-C3-O4 -123°; C2-C3-O4-C5 -168°; C3-O4-C5-C6 -174°; C5-C6-P7-C8 129°; C1-C2-C10-C11 -73°	2.48
5	C1-C2-C3-O4 122°; C2-C3-O4-C5 174°; C3-O4-C5-C6 -178°; C5-C6-P7-C8 133°; C1-C2-C10-C11 42°	3.61

C=C(CO/C=C/P(C)C)CC(C)=O

conformer	shape	energy above the lowest (kcal/mol)
1	C1-C2-C3-O4 137°; C2-C3-O4-C5 177°; C3-O4-C5-C6 1°; C5-C6-P7-C8 -130°; C1-C2-C10-C11 121°	0.00
2	C1-C2-C3-O4 -13°; C2-C3-O4-C5 -80°; C3-O4-C5-C6 -1°; C5-C6-P7-C8 -130°; C1-C2-C10-C11 100°	0.07
3	C1-C2-C3-O4 139°; C2-C3-O4-C5 -76°; C3-O4-C5-C6 3°; C5-C6-P7-C8 -127°; C1-C2-C10-C11 -91°	0.85
4	C1-C2-C3-O4 -129°; C2-C3-O4-C5 -177°; C3-O4-C5-C6 0°; C5-C6-P7-C8 -130°; C1-C2-C10-C11 -119°	1.26
5	C1-C2-C3-O4 -122°; C2-C3-O4-C5 77°; C3-O4-C5-C6 -163°; C5-C6-P7-C8 -129°; C1-C2-C10-C11 105°	2.17

C=C(CO/C=C\P(C)C)CC(C)=O

conformer	shape	energy above the lowest (kcal/mol)
1	C1-C2-C3-O4 -140°; C2-C3-O4-C5 -158°; C3-O4-C5-C6 166°; C5-C6-P7-C8 71°; C1-C2-C10-C11 -130°	0.00
2	C1-C2-C3-O4 139°; C2-C3-O4-C5 167°; C3-O4-C5-C6 -162°; C5-C6-P7-C8 -173°; C1-C2-C10-C11 126°	0.05
3	C1-C2-C3-O4 -124°; C2-C3-O4-C5 67°; C3-O4-C5-C6 -149°; C5-C6-P7-C8 -174°; C1-C2-C10-C11 27°	0.31
4	C1-C2-C3-O4 148°; C2-C3-O4-C5 -179°; C3-O4-C5-C6 -151°; C5-C6-P7-C8 -168°; C1-C2-C10-C11 128°	0.49
5	C1-C2-C3-O4 -141°; C2-C3-O4-C5 -165°; C3-O4-C5-C6 -168°; C5-C6-P7-C8 -166°; C1-C2-C10-C11 -127°	1.01

C=C(CO/C=C/P(C)C)[Si](C)(C)C

conformer	shape	energy above the lowest (kcal/mol)
1	C1-C2-C3-O4 143°; C2-C3-O4-C5 -76°; C3-O4-C5-C6 2°; C5-C6-P7-C8 134°; C1-C2-Si10-C11 12°	0.00
2	C1-C2-C3-O4 -133°; C2-C3-O4-C5 -175°; C3-O4-C5-C6 -1°; C5-C6-P7-C8 132°; C1-C2-Si10-C11 -18°	0.06
3	C1-C2-C3-O4 -135°; C2-C3-O4-C5 -177°; C3-O4-C5-C6 -1°; C5-C6-P7-C8 129°; C1-C2-Si10-C11 -135°	0.06
4	C1-C2-C3-O4 -132°; C2-C3-O4-C5 70°; C3-O4-C5-C6 179°; C5-C6-P7-C8 -128°; C1-C2-Si10-C11 -138°	0.92
5	C1-C2-C3-O4 -135°; C2-C3-O4-C5 -166°; C3-O4-C5-C6 -175°; C5-C6-P7-C8 -130°; C1-C2-Si10-C11 -18°	1.87